**Bond dissociation enthalpy by substituent, calculated (gas phase, 298.15 K, machine-learned potential, ±3 kJ/mol)**

substituent,molecule,product,bond dissociation enthalpy (kJ/mol)
fluoro,C=CC(F)OC(=O)CF,C=CC([O])F + O=[C]CF,399
H,C=CCOC(=O)CF,C=CC[O] + O=[C]CF,417
carboxy,C=CC(OC(=O)CF)C(=O)O,C=CC([O])C(=O)O + O=[C]CF,418
4-pyridyl,C=CC(OC(=O)CF)c1ccncc1,C=CC([O])c1ccncc1 + O=[C]CF,419
4-methoxyphenyl,C=CC(OC(=O)CF)c1ccc(OC)cc1,C=CC([O])c1ccc(OC)cc1 + O=[C]CF,420
4-cyanophenyl,C=CC(OC(=O)CF)c1ccc(C#N)cc1,C=CC([O])c1ccc(C#N)cc1 + O=[C]CF,420
cyclopropyl,C=CC(OC(=O)CF)C1CC1,C=CC([O])C1CC1 + O=[C]CF,420

substituent,molecule,product,bond dissociation enthalpy (kJ/mol)
H,O=CCC(=O)Nc1ccccc1,O=[C]CC=O + [NH]c1ccccc1,361
isopropyl,CC(C)c1cccc(NC(=O)CC=O)c1,CC(C)c1cccc([NH])c1 + O=[C]CC=O,362
methylthio,CSc1cccc(NC(=O)CC=O)c1,CSc1cccc([NH])c1 + O=[C]CC=O,362
amino,Nc1cccc(NC(=O)CC=O)c1,[NH]c1cccc(N)c1 + O=[C]CC=O,362
bromo,O=CCC(=O)Nc1cccc(Br)c1,O=[C]CC=O + [NH]c1cccc(Br)c1,363
chloro,O=CCC(=O)Nc1cccc(Cl)c1,O=[C]CC=O + [NH]c1cccc(Cl)c1,363
dimethylamino,CN(C)c1cccc(NC(=O)CC=O)c1,CN(C)c1cccc([NH])c1 + O=[C]CC=O,363
fluoro,O=CCC(=O)Nc1cccc(F)c1,O=[C]CC=O + [NH]c1cccc(F)c1,364
methoxycarbonyl,COC(=O)c1cccc(NC(=O)CC=O)c1,COC(=O)c1cccc([NH])c1 + O=[C]CC=O,364
acetamido,CC(=O)Nc1cccc(NC(=O)CC=O)c1,CC(=O)Nc1cccc([NH])c1 + O=[C]CC=O,364
carboxy,O=CCC(=O)Nc1cccc(C(=O)O)c1,O=[C]CC=O + [NH]c1cccc(C(=O)O)c1,365
nitro,O=CCC(=O)Nc1cccc([N+](=O)[O-])c1,O=[C]CC=O + [NH]c1cccc([N+](=O)[O-])c1,367